# Calculated conformers (gas phase, atoms numbered as in the SMILES, hydrogens last, machine-learned potential, ±0.1 kcal/mol)

## Cc1ccccc1O[C@@]1(C[N+](=O)[O-])CC[C@H]2CCC[C@@]2(/C=N\O)C1

{"conformer": "1", "shape": "C6-C7-O8-C9 -74°; C7-O8-C9-C10 -55°; O8-C9-C10-N11 168°; C9-C10-N11-O12 84°; C19-C20-C21-N22 -173°; O8 on C9 axial; C10 on C9 equatorial; C17 on C16 equatorial; C19 on C20 axial; C21 on C20 equatorial", "delta_e_kcal_per_mol": 0.00}
{"conformer": "2", "shape": "C6-C7-O8-C9 3°; C7-O8-C9-C10 -67°; O8-C9-C10-N11 154°; C9-C10-N11-O12 -91°; C19-C20-C21-N22 -174°; O8 on C9 axial; C10 on C9 equatorial; C17 on C16 equatorial; C19 on C20 axial; C21 on C20 equatorial", "delta_e_kcal_per_mol": 0.03}
{"conformer": "3", "shape": "C6-C7-O8-C9 -11°; C7-O8-C9-C10 70°; O8-C9-C10-N11 156°; C9-C10-N11-O12 -101°; C19-C20-C21-N22 64°; O8 on C9 axial; C10 on C9 equatorial; C17 on C16 equatorial; C19 on C20 axial; C21 on C20 equatorial", "delta_e_kcal_per_mol": 0.22}
{"conformer": "4", "shape": "C6-C7-O8-C9 4°; C7-O8-C9-C10 -73°; O8-C9-C10-N11 169°; C9-C10-N11-O12 87°; C19-C20-C21-N22 -171°", "delta_e_kcal_per_mol": 0.61}
{"conformer": "5", "shape": "C6-C7-O8-C9 -26°; C7-O8-C9-C10 -53°; O8-C9-C10-N11 -67°; C9-C10-N11-O12 -102°; C19-C20-C21-N22 64°", "delta_e_kcal_per_mol": 2.72}

## Cc1ccccc1O[C@@]1(C[N+](=O)[O-])CC[C@H]2CCC[C@]2(/C=N/O)C1

{"conformer": "1", "shape": "C6-C7-O8-C9 70°; C7-O8-C9-C10 37°; O8-C9-C10-N11 163°; C9-C10-N11-O12 -102°; C19-C20-C21-N22 -37°; O8 on C9 axial; C10 on C9 equatorial; C17 on C16 equatorial; C19 on C20 equatorial; C21 on C20 axial", "delta_e_kcal_per_mol": 0.00}
{"conformer": "2", "shape": "C6-C7-O8-C9 -10°; C7-O8-C9-C10 70°; O8-C9-C10-N11 47°; C9-C10-N11-O12 86°; C19-C20-C21-N22 -24°; O8 on C9 axial; C10 on C9 equatorial; C17 on C16 equatorial; C19 on C20 equatorial; C21 on C20 axial", "delta_e_kcal_per_mol": 0.74}
{"conformer": "3", "shape": "C6-C7-O8-C9 4°; C7-O8-C9-C10 59°; O8-C9-C10-N11 62°; C9-C10-N11-O12 100°; C19-C20-C21-N22 96°; O8 on C9 axial; C10 on C9 equatorial; C17 on C16 equatorial; C19 on C20 equatorial; C21 on C20 axial", "delta_e_kcal_per_mol": 0.92}
{"conformer": "4", "shape": "C6-C7-O8-C9 66°; C7-O8-C9-C10 32°; O8-C9-C10-N11 167°; C9-C10-N11-O12 80°; C19-C20-C21-N22 97°; O8 on C9 axial; C10 on C9 equatorial; C17 on C16 equatorial; C19 on C20 equatorial; C21 on C20 axial", "delta_e_kcal_per_mol": 1.72}
{"conformer": "5", "shape": "C6-C7-O8-C9 71°; C7-O8-C9-C10 44°; O8-C9-C10-N11 -74°; C9-C10-N11-O12 -61°; C19-C20-C21-N22 -32°; O8 on C9 axial; C10 on C9 equatorial; C17 on C16 equatorial; C19 on C20 equatorial; C21 on C20 axial", "delta_e_kcal_per_mol": 1.75}

## COC(=O)[C@@H]1CCC(=O)O1

{"conformer": "1", "shape": "C1-O2-C3-O4 -1°; O2-C3-C5-C6 -95°", "delta_e_kcal_per_mol": 0.00}
{"conformer": "2", "shape": "C1-O2-C3-O4 -1°; O2-C3-C5-C6 87°", "delta_e_kcal_per_mol": 0.24}
{"conformer": "3", "shape": "C1-O2-C3-O4 2°; O2-C3-C5-C6 -161°", "delta_e_kcal_per_mol": 0.74}
{"conformer": "4", "shape": "C1-O2-C3-O4 -1°; O2-C3-C5-C6 -91°", "delta_e_kcal_per_mol": 1.33}
{"conformer": "5", "shape": "C1-O2-C3-O4 1°; O2-C3-C5-C6 153°", "delta_e_kcal_per_mol": 1.77}

## C[C@@](N)(O)C(=O)O

{"conformer": "1", "shape": "C1-C2-N3-H11 42°; C1-C2-O4-H13 94°; C1-C2-C5-O6 -89°; C2-C5-O7-H14 10°; hydrogen bond O4-H···O6 2.13 Å; hydrogen bond O7-H···N3 2.01 Å", "delta_e_kcal_per_mol": 0.00}
{"conformer": "2", "shape": "C1-C2-N3-H11 -92°; C1-C2-O4-H13 -148°; C1-C2-C5-O6 81°; C2-C5-O7-H14 -7°; hydrogen bond O7-H···O4 1.94 Å", "delta_e_kcal_per_mol": 1.49}
{"conformer": "3", "shape": "C1-C2-N3-H11 55°; C1-C2-O4-H13 155°; C1-C2-C5-O6 -151°; C2-C5-O7-H14 177°; hydrogen bond O4-H···O6 2.17 Å", "delta_e_kcal_per_mol": 1.88}
{"conformer": "4", "shape": "C1-C2-N3-H11 -167°; C1-C2-O4-H13 -84°; C1-C2-C5-O6 58°; C2-C5-O7-H14 0°; hydrogen bond O7-H···O4 1.89 Å", "delta_e_kcal_per_mol": 2.43}
{"conformer": "5", "shape": "C1-C2-N3-H11 179°; C1-C2-O4-H13 175°; C1-C2-C5-O6 3°; C2-C5-O7-H14 180°", "delta_e_kcal_per_mol": 2.72}

## CC[C@@](O)(/C(=N/O)c1nc(Br)sc1C(F)F)N(C)c1ccccc1

{"conformer": "1", "shape": "C1-C2-C3-O4 -46°; C2-C3-O4-H30 174°; C2-C3-C5-N6 -8°; C5-N6-O7-H31 176°; C3-C5-C8-N9 39°; hydrogen bond O4-H···N9 1.92 Å", "delta_e_kcal_per_mol": 0.00}
{"conformer": "2", "shape": "C1-C2-C3-O4 171°; C2-C3-O4-H30 53°; C2-C3-C5-N6 73°; C5-N6-O7-H31 179°; C3-C5-C8-N9 53°; hydrogen bond O4-H···N9 2.21 Å", "delta_e_kcal_per_mol": 1.37}
{"conformer": "3", "shape": "C1-C2-C3-O4 64°; C2-C3-O4-H30 169°; C2-C3-C5-N6 -10°; C5-N6-O7-H31 178°; C3-C5-C8-N9 38°; hydrogen bond O4-H···N9 1.95 Å", "delta_e_kcal_per_mol": 1.70}
{"conformer": "4", "shape": "C1-C2-C3-O4 42°; C2-C3-O4-H30 98°; C2-C3-C5-N6 -98°; C5-N6-O7-H31 -176°; C3-C5-C8-N9 -50°; hydrogen bond O4-H···N6 2.02 Å", "delta_e_kcal_per_mol": 2.54}
{"conformer": "5", "shape": "C1-C2-C3-O4 -160°; C2-C3-O4-H30 -81°; C2-C3-C5-N6 93°; C5-N6-O7-H31 -180°; C3-C5-C8-N9 55°", "delta_e_kcal_per_mol": 4.12}

## CC[C@@](O)(/C(=N\O)c1nc(Br)sc1C(F)F)N(C)c1ccccc1

{"conformer": "1", "shape": "C1-C2-C3-O4 -69°; C2-C3-O4-H30 86°; C2-C3-C5-N6 67°; C5-N6-O7-H31 19°; C3-C5-C8-N9 22°; hydrogen bond O4-H···N9 1.84 Å", "delta_e_kcal_per_mol": 0.00}
{"conformer": "2", "shape": "C1-C2-C3-O4 38°; C2-C3-O4-H30 63°; C2-C3-C5-N6 79°; C5-N6-O7-H31 12°; C3-C5-C8-N9 23°; hydrogen bond O4-H···N9 1.94 Å", "delta_e_kcal_per_mol": 0.38}
{"conformer": "3", "shape": "C1-C2-C3-O4 -71°; C2-C3-O4-H30 72°; C2-C3-C5-N6 60°; C5-N6-O7-H31 -178°; C3-C5-C8-N9 47°; hydrogen bond O4-H···N9 2.02 Å", "delta_e_kcal_per_mol": 0.84}
{"conformer": "4", "shape": "C1-C2-C3-O4 63°; C2-C3-O4-H30 177°; C2-C3-C5-N6 -5°; C5-N6-O7-H31 -177°; C3-C5-C8-N9 33°; hydrogen bond O4-H···N9 1.91 Å", "delta_e_kcal_per_mol": 0.99}
{"conformer": "5", "shape": "C1-C2-C3-O4 -69°; C2-C3-O4-H30 73°; C2-C3-C5-N6 61°; C5-N6-O7-H31 -176°; C3-C5-C8-N9 43°; hydrogen bond O4-H···N9 1.98 Å", "delta_e_kcal_per_mol": 3.35}